Bonds broken and formed (calculated, gas phase, 298.15 K, bond dissociation enthalpies in kJ/mol, ±2 kJ/mol):

CC(C)(C)C#CCO + [H][H] (hydrogen) -> CC(C)C#CCO + C (methane): ΔH -42.8 kJ/mol
  broken: C-C in CC(C)(C)C#CCO 320.6, H-H in [H][H] (hydrogen) 435.4
  formed: C-H in CC(C)C#CCO 360.8, C-H in C (methane) 438.0

CC(C)(C)CC#CCO + C (methane) -> COCC#CCC(C)(C)C + [H][H] (hydrogen): ΔH 91.8 kJ/mol
  broken: O-H in CC(C)(C)CC#CCO 443.4, C-H in C (methane) 438.0
  formed: O-C in COCC#CCC(C)(C)C 354.2, H-H in [H][H] (hydrogen) 435.4